Electron affinities of radicals (computed, isolated molecules, 298.15 K, machine-learned potential, ±2 kJ/mol)

radical: anion | electron affinity (kJ/mol)
- CC(C)(C)c1ccc(C([NH])=O)o1: CC(C)(C)c1ccc(C([NH-])=O)o1 | 287